# Enthalpies of homolysis, computed (isolated molecules, 298.15 K, some bonds left out, ±0.02 eV)

## O=CC1CN(C(=O)O)CCO1

bond: radicals formed | enthalpy of homolysis (eV)
- O-H: [O]C(=O)N1CCOC(C=O)C1 + [H] (hydrogen atom) | 4.725
- C-O: O=[C]N1CCOC(C=O)C1 + [OH] (hydroxyl radical) | 4.699
- C-H: O=CC1CN(C(=O)O)C[CH]O1 + [H] (hydrogen atom) | 4.250
- C-N: O=CC1C[N]CCO1 + O=[C]O | 4.184
- C-H: O=CC1CN(C(=O)O)[CH]CO1 + [H] (hydrogen atom) | 4.119
- C-H: O=CC1[CH]N(C(=O)O)CCO1 + [H] (hydrogen atom) | 4.101
- C-H: O=[C]C1CN(C(=O)O)CCO1 + [H] (hydrogen atom) | 3.944
- C-H: O=C[C]1CN(C(=O)O)CCO1 + [H] (hydrogen atom) | 3.636
- C-C: [CH]=O (formyl radical) + O=C(O)N1C[CH]OCC1 | 3.470

## O=CC1CN(C(F)(F)F)CCO1

- C-F: O=CC1CN([C](F)F)CCO1 + [F] (fluorine atom) | 5.432
- C-H: O=CC1CN(C(F)(F)F)C[CH]O1 + [H] (hydrogen atom) | 4.254
- C-H: O=CC1CN(C(F)(F)F)[CH]CO1 + [H] (hydrogen atom) | 4.182
- C-N: O=CC1C[N]CCO1 + F[C](F)F | 4.181
- C-H: O=[C]C1CN(C(F)(F)F)CCO1 + [H] (hydrogen atom) | 3.924
- C-C: [CH]=O (formyl radical) + FC(F)(F)N1C[CH]OCC1 | 3.477